Reaction enthalpies from bond strengths (calculated, isolated molecules, 298.15 K, bond dissociation enthalpies in kJ/mol, machine-learned potential, ±2 kJ/mol)

COCc1ccc(N)cc1 + hydrogen sulfide (S) → COCc1ccc(S)cc1 + ammonia (N); broken C-N in COCc1ccc(N)cc1 436, S-H in hydrogen sulfide (S) 380; formed C-S in COCc1ccc(S)cc1 368, N-H in ammonia (N) 449; ΔH 816 - 817 = -1 kJ/mol

COCc1ccc(OC)cc1 + hydrogen peroxide (OO) → COCc1ccc(O)cc1 + methyl hydroperoxide (COO); broken C-O in COCc1ccc(OC)cc1 426, O-O in hydrogen peroxide (OO) 210; formed C-O in COCc1ccc(O)cc1 466, O-O in methyl hydroperoxide (COO) 184; ΔH 636 - 650 = -14 kJ/mol